# Bond strengths (calculated, isolated molecules, 298.15 K, some bonds left out, ±2 kJ/mol)

## COc1cc(C#N)c(C(=O)O)o1

bond: radicals formed, bond dissociation enthalpy (kJ/mol)
- C-O: [CH3] + N#Cc1cc([O])oc1C(=O)O, 215
- C-H: [CH2]Oc1cc(C#N)c(C(=O)O)o1 + [H], 419
- C-O: COc1cc(C#N)c([C]=O)o1 + [OH], 453
- O-H: COc1cc(C#N)c(C([O])=O)o1 + [H], 466
- C-O: C[O] + N#Cc1c[c]oc1C(=O)O, 468
- C-C: COc1cc(C#N)[c]o1 + O=[C]O, 474
- C-H: COc1[c]c(C#N)c(C(=O)O)o1 + [H], 513
- C-C: COc1c[c]c(C(=O)O)o1 + [C]#N, 578

## CC(=O)Nc1nnc[nH]1

- C-N: C[C]=O + [NH]c1nnc[nH]1, 355
- C-C: [CH3] + O=[C]Nc1nnc[nH]1, 386
- N-H: CC(=O)NC1=NN=C[N]1 + [H], 402
- C-H: [CH2]C(=O)Nc1nnc[nH]1 + [H], 410
- C-H: CC(=O)Nc1nn[c][nH]1 + [H], 498
- C-N: CC([NH])=O + [c]1nnc[nH]1, 510

## CC(=O)OC(C)Cc1ccc(Cl)cc1

- C-C: C[CH]OC(C)=O + [CH2]c1ccc(Cl)cc1, 324
- C-C: CC(=O)O[CH]Cc1ccc(Cl)cc1 + [CH3], 380
- C-H: CC(=O)OC(C)[CH]c1ccc(Cl)cc1 + [H], 380
- C-O: CC([O])=O + C[CH]Cc1ccc(Cl)cc1, 381
- C-C: [CH3] + CC(Cc1ccc(Cl)cc1)O[C]=O, 394
- C-Cl: CC(=O)OC(C)Cc1cc[c]cc1 + [Cl], 406
- C-H: [CH2]C(=O)OC(C)Cc1ccc(Cl)cc1 + [H], 414
- C-H: C[C](Cc1ccc(Cl)cc1)OC(C)=O + [H], 415
- C-O: C[C]=O + CC([O])Cc1ccc(Cl)cc1, 425
- C-H: [CH2]C(Cc1ccc(Cl)cc1)OC(C)=O + [H], 431
- C-C: [CH2]C(C)OC(C)=O + Clc1cc[c]cc1, 440
- C-H: CC(=O)OC(C)Cc1[c]cc(Cl)cc1 + [H], 472
- C-H: CC(=O)OC(C)Cc1c[c]c(Cl)cc1 + [H], 478

## C#Cc1cc2cccc(C#C)c2[nH]1

- N-H: C#CC1=Cc2cccc(C#C)c2[N]1 + [H], 402
- C-H: C#Cc1cc2c[c]cc(C#C)c2[nH]1 + [H], 474
- C-H: C#Cc1cc2[c]ccc(C#C)c2[nH]1 + [H], 475
- C-H: C#Cc1cc2cc[c]c(C#C)c2[nH]1 + [H], 478
- C-H: C#Cc1[c]c2cccc(C#C)c2[nH]1 + [H], 505
- C-H: [C]#Cc1cc2cccc(C#C)c2[nH]1 + [H], 519
- C-H: [C]#Cc1cccc2cc(C#C)[nH]c12 + [H], 531
- C-C: C#Cc1cc2ccc[c]c2[nH]1 + [C]#C, 596
- C-C: [C]#C + C#Cc1cccc2c[c][nH]c12, 615